Electron affinities of radicals (calculated, isolated molecules, 298.15 K, ±2 kJ/mol)

radical	anion	electron affinity (kJ/mol)
[CH2]C(=O)CCN(C=O)CF	[CH2-]C(=O)CCN(C=O)CF	229
CC(=O)[CH]CN(C=O)CF	CC(=O)[CH-]CN(C=O)CF	232
[CH2]C(=O)CCN(C=O)COc1ccccc1	[CH2-]C(=O)CCN(C=O)COc1ccccc1	232
CC(=O)[CH]CN(C=O)COc1ccccc1	CC(=O)[CH-]CN(C=O)COc1ccccc1	242
CC(=O)[CH]CN(C=O)CO	CC(=O)[CH-]CN(C=O)CO	259
[CH2]C(=O)CCN(C=O)CO	[CH2-]C(=O)CCN(C=O)CO	262
CC(=O)CCN(C=O)C[O]	CC(=O)CCN(C=O)C[O-]	273